# Computed tautomers (gas phase, 298.15 K, ±0.03 eV)

tautomer A: tautomer B; ΔH (A to B) (eV); ΔG (A to B) (eV)
- C=Cc1cscc1C(=C)O: C=Cc1cscc1C(C)=O; -0.528; -0.554
- OC(O)=C(CF)Nc1ccccc1: O=C(O)C(CF)Nc1ccccc1; -0.771; -0.751
- OC(O)C(=CF)Nc1ccccc1: O=C(O)C(CF)Nc1ccccc1; -1.102; -1.085
- OC(O)C(CF)=Nc1ccccc1: O=C(O)C(CF)Nc1ccccc1; -0.947; -0.909
- C=C(O)Nc1ccc2c(C(=O)O)c[nH]c2c1: CC(=O)Nc1ccc2c(C(=O)O)c[nH]c2c1; -1.107; -1.137
- CC(=O)Nc1ccc2c(c1)N=CC2C(=O)O: CC(=O)Nc1ccc2c(C(=O)O)c[nH]c2c1; -0.777; -0.767
- CC(=O)Nc1ccc2c(c1)N=CC2=C(O)O: CC(=O)Nc1ccc2c(C(=O)O)c[nH]c2c1; -1.290; -1.269
- CC(O)=Nc1ccc2c(c1)N=CC2C(=O)O: CC(=O)Nc1ccc2c(C(=O)O)c[nH]c2c1; -1.196; -1.205
- C#CCSCOC(=C)O: C#CCSCOC(C)=O; -1.111; -1.138
- N#Cc1ccc(C(=O)CC=CO)cc1: N#Cc1ccc(C(=O)CCC=O)cc1; -0.323; -0.353
- N#Cc1ccc(C(O)=CCC=O)cc1: N#Cc1ccc(C(=O)CCC=O)cc1; -0.382; -0.403
- N#Cc1ccc(C(O)=CC=CO)cc1: N#Cc1ccc(C(=O)CCC=O)cc1; -0.574; -0.594
- C=C(O)N(C)CC(F)(F)F: CC(=O)N(C)CC(F)(F)F; -1.012; -1.041